## Tautomeric equilibria (computed, isolated molecules, 298.15 K, machine-learned potential, ±3 kJ/mol)

tautomer A	tautomer B	ΔH (A to B) (kJ/mol)	ΔG (A to B) (kJ/mol)
CC(=O)NC=C(O)Oc1ccccc1	CC(=O)NCC(=O)Oc1ccccc1	-78	-85
CC(O)=NC=C(O)Oc1ccccc1	CC(=O)NCC(=O)Oc1ccccc1	-126	-131
C=C(O)NC=C(O)Oc1ccccc1	CC(=O)NCC(=O)Oc1ccccc1	-200	-204
C=C(O)NCC(=O)Oc1ccccc1	CC(=O)NCC(=O)Oc1ccccc1	-106	-112